Computed reaction enthalpies from bond strengths (gas phase, 298.15 K, bond dissociation enthalpies in kJ/mol, ±3 kJ/mol):

O=[N+]([O-])CCCCCc1ccccc1 + hydrogen fluoride, F → FCCCCc1ccccc1 + nitromethane, C[N+](=O)[O-]
Broken: C-C in O=[N+]([O-])CCCCCc1ccccc1 381.4, F-H in hydrogen fluoride, F 570.3
Formed: C-F in FCCCCc1ccccc1 473.7, C-H in nitromethane, C[N+](=O)[O-] 422.7
ΔH = 951.7 - 896.4 = 55.3 kJ/mol